Calculated reaction enthalpies from bond strengths (isolated molecules, 298.15 K, bond dissociation enthalpies in kcal/mol, ±0.5 kcal/mol)

CSCC(=O)N(C)CC#N + CCl (chloromethane) -> CN(C)CC#N + CSCC(=O)Cl; broken N-C in CSCC(=O)N(C)CC#N 91.7, C-Cl in CCl (chloromethane) 83.6; formed N-C in CN(C)CC#N 81.6, C-Cl in CSCC(=O)Cl 83.4; ΔH 175.3 - 165.0 = 10.3 kcal/mol